Calculated bond lengths and angles (isolated molecules, atoms numbered as in the SMILES, hydrogens last)

ON[C@@H]1CC[C@H](F)C[C@@H](NC[C@@H]2CCCSC2)N1:

bond: length (Å)
O1-N2: 1.440
N2-C3: 1.474
C3-C4: 1.524
C4-C5: 1.527
C5-C6: 1.517
C6-F7: 1.404
C6-C8: 1.514
C8-C9: 1.524
C9-N10: 1.459
N10-C11: 1.460
C11-C12: 1.524
C12-C13: 1.524
C13-C14: 1.526
C14-C15: 1.522
C15-S16: 1.810
S16-C17: 1.809
C9-N18: 1.467
N18-C3: 1.440
C17-C12: 1.521
O1-H19: 0.968
N2-H20: 1.018
C3-H21: 1.097
C4-H22: 1.088
C4-H23: 1.091
C5-H24: 1.091
C5-H25: 1.092
C6-H26: 1.092
C8-H27: 1.093
C8-H28: 1.092
C9-H29: 1.097
N10-H30: 1.009
C11-H31: 1.093
C11-H32: 1.100
C12-H33: 1.089
C13-H34: 1.091
C13-H35: 1.096
C14-H36: 1.093
C14-H37: 1.093
C15-H38: 1.092
C15-H39: 1.089
C17-H40: 1.091
C17-H41: 1.093
N18-H42: 1.009

angle: value (degrees)
O1-N2-C3: 109.9
N2-C3-C4: 113.4
N2-C3-N18: 114.1
C4-C3-N18: 111.8
C3-C4-C5: 113.5
C4-C5-C6: 114.0
C5-C6-F7: 107.5
C5-C6-C8: 117.6
F7-C6-C8: 107.6
C6-C8-C9: 115.6
C8-C9-N10: 109.5
C8-C9-N18: 109.3
N10-C9-N18: 108.0
C9-N10-C11: 114.2

ON[C@@H]1CC[C@H](F)C[C@@H](NC[C@H]2CCCSC2)N1:

bond: length (Å)
O1-N2: 1.440
N2-C3: 1.473
C3-C4: 1.526
C4-C5: 1.530
C5-C6: 1.517
C6-F7: 1.403
C6-C8: 1.517
C8-C9: 1.525
C9-N10: 1.448
N10-C11: 1.464
C11-C12: 1.531
C12-C13: 1.527
C13-C14: 1.526
C14-C15: 1.521
C15-S16: 1.806
S16-C17: 1.806
C9-N18: 1.475
N18-C3: 1.444
C17-C12: 1.524
O1-H19: 0.959
N2-H20: 1.017
C3-H21: 1.094
C4-H22: 1.092
C4-H23: 1.091
C5-H24: 1.090
C5-H25: 1.090
C6-H26: 1.091
C8-H27: 1.092
C8-H28: 1.089
C9-H29: 1.095
N10-H30: 1.011
C11-H31: 1.092
C11-H32: 1.098
C12-H33: 1.096
C13-H34: 1.094
C13-H35: 1.094
C14-H36: 1.092
C14-H37: 1.093
C15-H38: 1.089
C15-H39: 1.092
C17-H40: 1.091
C17-H41: 1.091
N18-H42: 1.013

angle: value (degrees)
O1-N2-C3: 106.3
N2-C3-C4: 107.8
N2-C3-N18: 111.8
C4-C3-N18: 113.9
C3-C4-C5: 114.9
C4-C5-C6: 114.2
C5-C6-F7: 106.5
C5-C6-C8: 116.2
F7-C6-C8: 108.3
C6-C8-C9: 115.6
C8-C9-N10: 109.5
C8-C9-N18: 109.3
N10-C9-N18: 109.9
C9-N10-C11: 115.3

ON[C@@H]1CC[C@H](F)C[C@H](NC[C@@H]2CCCSC2)N1:

bond: length (Å)
O1-N2: 1.436
N2-C3: 1.465
C3-C4: 1.526
C4-C5: 1.527
C5-C6: 1.513
C6-F7: 1.398
C6-C8: 1.513
C8-C9: 1.529
C9-N10: 1.457
N10-C11: 1.457
C11-C12: 1.525
C12-C13: 1.528
C13-C14: 1.525
C14-C15: 1.521
C15-S16: 1.805
S16-C17: 1.806
C9-N18: 1.460
N18-C3: 1.450
C17-C12: 1.525
O1-H19: 0.959
N2-H20: 1.016
C3-H21: 1.097
C4-H22: 1.094
C4-H23: 1.088
C5-H24: 1.092
C5-H25: 1.090
C6-H26: 1.094
C8-H27: 1.091
C8-H28: 1.092
C9-H29: 1.099
N10-H30: 1.014
C11-H31: 1.100
C11-H32: 1.093
C12-H33: 1.093
C13-H34: 1.092
C13-H35: 1.096
C14-H36: 1.092
C14-H37: 1.092
C15-H38: 1.089
C15-H39: 1.092
C17-H40: 1.094
C17-H41: 1.090
N18-H42: 1.012

angle: value (degrees)
O1-N2-C3: 108.2
N2-C3-C4: 114.0
N2-C3-N18: 103.1
C4-C3-N18: 113.2
C3-C4-C5: 115.2
C4-C5-C6: 111.1
C5-C6-F7: 108.6
C5-C6-C8: 115.7
F7-C6-C8: 107.1
C6-C8-C9: 115.7
C8-C9-N10: 112.3
C8-C9-N18: 110.1
N10-C9-N18: 106.1
C9-N10-C11: 114.6

NC(=O)[C@@H](O)/C=C\C(F)F:

bond: length (Å)
N1-C2: 1.343
C2=O3: 1.219
C2-C4: 1.539
C4-O5: 1.399
C4-C6: 1.500
C6=C7: 1.333
C7-C8: 1.491
C8-F9: 1.351
C8-F10: 1.380
N1-H11: 1.003
N1-H12: 1.004
C4-H13: 1.096
O5-H14: 0.971
C6-H15: 1.083
C7-H16: 1.081
C8-H17: 1.088

angle: value (degrees)
N1-C2-O3: 124.4
N1-C2-C4: 116.4
O3-C2-C4: 119.2
C2-C4-O5: 108.4
C2-C4-C6: 110.9
O5-C4-C6: 109.9
C4-C6-C7: 125.9
C6-C7-C8: 123.4
C7-C8-F9: 110.1
C7-C8-F10: 110.5
F9-C8-F10: 106.5

O=CC(CCl)CCl:

bond: length (Å)
O1=C2: 1.204
C2-C3: 1.515
C3-C4: 1.515
C4-Cl5: 1.785
C3-C6: 1.518
C6-Cl7: 1.787
C2-H8: 1.105
C3-H9: 1.097
C4-H10: 1.084
C4-H11: 1.085
C6-H12: 1.085
C6-H13: 1.087

angle: value (degrees)
O1-C2-C3: 124.0
C2-C3-C4: 110.4
C2-C3-C6: 110.1
C4-C3-C6: 114.4
C3-C4-Cl5: 110.8
C3-C6-Cl7: 111.0

C=CCOC(=O)Cc1ccc(Cl)cc1:

bond: length (Å)
C1=C2: 1.330
C2-C3: 1.495
C3-O4: 1.431
O4-C5: 1.346
C5=O6: 1.203
C5-C7: 1.510
C7-C8: 1.510
C8:C9: 1.395
C9:C10: 1.388
C10:C11: 1.389
C11-Cl12: 1.732
C11:C13: 1.387
C13:C14: 1.391
C14:C8: 1.392
C1-H15: 1.081
C1-H16: 1.080
C2-H17: 1.084
C3-H18: 1.089
C3-H19: 1.089
C7-H20: 1.087
C7-H21: 1.088
C9-H22: 1.082
C10-H23: 1.080
C13-H24: 1.080
C14-H25: 1.082

angle: value (degrees)
C1-C2-C3: 125.4
C2-C3-O4: 112.3
C3-O4-C5: 115.6
O4-C5-O6: 124.5
O4-C5-C7: 110.7
O6-C5-C7: 124.8
C5-C7-C8: 108.7
C7-C8-C9: 120.0
C7-C8-C14: 121.0
C9-C8-C14: 119.0
C8-C9-C10: 120.8
C9-C10-C11: 119.1
C10-C11-Cl12: 119.4
C10-C11-C13: 121.1